Conformers (calculated, isolated molecules, atoms numbered as in the SMILES, hydrogens last, ±0.1 kcal/mol)

C[S@](=O)C1=CCC[C@H]1CO:

conformer,shape,relative energy (kcal/mol)
1,C1-S2-C4-C5 -106°; C7-C8-C9-O10 -170°; C8-C9-O10-H22 -24°; hydrogen bond O10-H···O3 1.84 Å,0.00
2,C1-S2-C4-C5 117°; C7-C8-C9-O10 -173°; C8-C9-O10-H22 -169°,1.81
3,C1-S2-C4-C5 125°; C7-C8-C9-O10 -178°; C8-C9-O10-H22 -73°,2.16
4,C1-S2-C4-C5 117°; C7-C8-C9-O10 -63°; C8-C9-O10-H22 177°,3.32
5,C1-S2-C4-C5 -85°; C7-C8-C9-O10 59°; C8-C9-O10-H22 -170°,3.44

C[S@](=O)C1=CCC[C@@H]1CO:

conformer,shape,relative energy (kcal/mol)
1,C1-S2-C4-C5 -126°; C7-C8-C9-O10 -65°; C8-C9-O10-H22 -79°; hydrogen bond O10-H···O3 1.92 Å,0.00
2,C1-S2-C4-C5 -145°; C7-C8-C9-O10 -69°; C8-C9-O10-H22 -81°; hydrogen bond O10-H···O3 2.02 Å,1.40
3,C1-S2-C4-C5 -117°; C7-C8-C9-O10 65°; C8-C9-O10-H22 171°,4.64
4,C1-S2-C4-C5 -119°; C7-C8-C9-O10 61°; C8-C9-O10-H22 179°,4.85

N#C[C@H]1CC[C@H]1C1CC1:

conformer,shape,relative energy (kcal/mol)
1,C5-C6-C7-C8 -164°,0.00
2,C5-C6-C7-C8 -98°,0.34
3,C5-C6-C7-C8 -51°,0.71
4,C5-C6-C7-C8 64°,2.65
5,C5-C6-C7-C8 154°,2.83